**Isomers of C6H13NO, computed (isolated molecules, 298.15 K, ±0.016 eV)**

| isomer | enthalpy above the lowest of these (eV) |
| --- | --- |
| NCC1CCOCC1 | 0.600 |
| CC(=O)CC(C)(C)N | 0.000 |